**Bond dissociation enthalpies of NC(=O)CC(F)Cc1ccccc1 (computed, gas phase, 298.15 K, from a machine-learned potential, ±0.02 eV)**

bond: radicals formed; bond dissociation enthalpy (eV)
C-C: NC(=O)C[CH]F + [CH2]c1ccccc1 (benzyl radical); 3.526
C-C: N[C]=O + [CH2]C(F)Cc1ccccc1; 3.894
C-C: [CH2]C(N)=O + F[CH]Cc1ccccc1; 3.915
C-H: NC(=O)CC(F)[CH]c1ccccc1 + [H] (hydrogen atom); 3.948
C-H: NC(=O)[CH]C(F)Cc1ccccc1 + [H] (hydrogen atom); 4.205
C-H: NC(=O)C[C](F)Cc1ccccc1 + [H] (hydrogen atom); 4.272
C-N: [NH2] (amino radical) + O=[C]CC(F)Cc1ccccc1; 4.362
C-C: [CH2]C(F)CC(N)=O + [c]1ccccc1 (phenyl radical); 4.560
C-H: NC(=O)CC(F)Cc1[c]cccc1 + [H] (hydrogen atom); 4.875
C-H: NC(=O)CC(F)Cc1c[c]ccc1 + [H] (hydrogen atom); 4.884
C-H: NC(=O)CC(F)Cc1cc[c]cc1 + [H] (hydrogen atom); 4.894
N-H: [NH]C(=O)CC(F)Cc1ccccc1 + [H] (hydrogen atom); 4.925
C-F: NC(=O)C[CH]Cc1ccccc1 + [F] (fluorine atom); 4.991